Calculated positions (Å), a relaxed molecule. Atoms in the order of the SMILES, hydrogens last

FC1=C[C@@H]1c1ccco1

Positions:
F1 -0.813 1.394 -2.914
C2 -1.254 0.644 -1.931
C3 -2.166 0.421 -1.055
C4 -0.890 -0.477 -1.059
C5 0.118 -0.310 0.006
C6 0.654 0.772 0.628
C7 1.577 0.259 1.596
C8 1.530 -1.089 1.483
O9 0.644 -1.457 0.517
H10 -3.082 0.612 -0.534
H11 -0.973 -1.499 -1.416
H12 0.425 1.802 0.421
H13 2.191 0.819 2.278
H14 2.039 -1.892 1.983